## Geometry (calculated, isolated molecules, Å, at the energy minimum)

### C1C[C@H]2CS[C@@H]3SCS[C@@]23OCS1, C8H12OS4

Rotational constants (GHz): 0.763, 0.472, 0.380

25
C8H12OS4
H 0.2578 -0.1792 2.4391
H 0.1984 1.9534 -1.6062
C 0.7859 2.4613 1.5868
S 1.4211 1.0975 0.5516
H 1.6412 -1.7966 -0.4252
S -1.9124 -0.9340 2.1391
S -0.7024 1.9609 2.5500
C -0.8012 -2.0084 1.1644
H 0.0453 -2.3021 1.7877
H 1.2865 -1.3255 -3.0143
O -1.1264 1.1397 -0.2591
H -1.5437 2.0517 -1.9871
C -0.5961 0.2812 1.9432
C 0.8967 -0.7626 -2.1678
C -0.3940 -1.1474 -0.0363
H -1.3413 -2.8996 0.8524
H 1.5870 2.7505 2.2614
H -1.2983 -1.0842 -0.6392
H 0.3874 -2.6756 -1.2920
H 0.5056 3.3016 0.9583
H 1.6138 0.0263 -1.9457
C 0.6905 -1.6835 -0.9519
C -0.2328 0.3123 0.4532
C -0.7532 1.4202 -1.5913
S -0.6154 0.0418 -2.7712

### CS[C@]1(C)CCC[C@H](F)C1, C8H15FS

Rotational constants (GHz): 1.494, 1.052, 0.860

25
C8H15FS
H 0.9985 2.5590 -0.2096
H -1.6703 -0.5679 -2.6481
H 0.2865 0.6205 3.1290
H 1.5903 -0.2500 1.0581
H 0.8155 2.1967 1.5082
C -0.3544 -0.2121 2.8446
H -0.5564 2.8344 0.5987
C 0.9092 -1.5001 -0.5440
C -0.8692 0.7639 -1.1587
S -1.3652 0.1831 1.4110
F 0.2429 -2.3394 0.3536
C -0.1290 0.7576 0.1843
C 1.1127 -0.1352 0.0844
H 0.2360 -1.1084 2.6731
H -0.0777 -2.4529 -2.1749
H -1.0534 -0.4000 3.6566
H 1.8318 0.3942 -0.5503
C 0.3072 2.1739 0.5439
H -1.8339 -1.1540 -0.9997
C 0.1243 -1.4365 -1.8371
H -0.2392 1.2990 -1.8780
H 1.8822 -1.9645 -0.7157
H 0.7657 -0.9654 -2.5880
C -1.1630 -0.6364 -1.6854
H -1.7913 1.3405 -1.0561